Calculated positions (Å), a relaxed molecule. Atoms in the order of the SMILES, hydrogens last

## CC(=O)NCC(=O)SCOC(C)=O

atom	x (Å)	y (Å)	z (Å)
C1	-2.582	-3.988	1.030
C2	-1.144	-3.548	1.108
O3	-0.242	-4.295	1.445
N4	-0.908	-2.247	0.797
C5	0.417	-1.705	0.899
C6	0.363	-0.211	0.685
O7	-0.651	0.383	0.412
S8	1.944	0.574	0.875
C9	1.452	2.247	0.488
O10	1.431	2.402	-0.931
C11	1.042	3.634	-1.336
C12	0.996	3.716	-2.830
O13	0.779	4.520	-0.567
H14	-2.618	-4.979	0.587
H15	-2.981	-4.056	2.041
H16	-3.201	-3.303	0.453
H17	-1.650	-1.615	0.551
H18	0.856	-1.919	1.876
H19	1.089	-2.140	0.156
H20	0.465	2.436	0.900
H21	2.182	2.918	0.934
H22	1.976	3.485	-3.241
H23	0.294	2.978	-3.212
H24	0.691	4.713	-3.124